## Calculated bond strengths (isolated molecules, 298.15 K, machine-learned potential, ±2 kJ/mol)

### C#CCOC(=O)CC=C

bond	radicals formed	bond dissociation enthalpy (kJ/mol)
C-O	C#C[CH2] + C=CCC([O])=O	312.8
C-C	C#CCO[C]=O + [CH2]C=C	330.1
C-H	C#CCOC(=O)[CH]C=C + [H]	340.5
C-H	C#C[CH]OC(=O)CC=C + [H]	366.1
C-C	C#CCOC([CH2])=O + [CH]=C	402.7
C-O	C#CC[O] + C=CC[C]=O	417.7
C-H	C#CCOC(=O)C[C]=C + [H]	457.0
C-H	[CH]=CCC(=O)OCC#C + [H]	465.7
C-C	[C]#C + [CH2]OC(=O)CC=C	506.7
C-H	[C]#CCOC(=O)CC=C + [H]	559.2

### COC(=O)C(O)C(=O)COC(C)=O

bond	radicals formed	bond dissociation enthalpy (kJ/mol)
C-C	COC(=O)[CH]O + CC(=O)OC[C]=O	289.2
C-C	CO[C]=O + CC(=O)OCC(=O)[CH]O	310.8
C-H	COC(=O)[C](O)C(=O)COC(C)=O + [H]	342.7
C-O	[CH2]C(=O)C(O)C(=O)OC + CC([O])=O	344.0
C-C	COC(=O)C(O)[C]=O + [CH2]OC(C)=O	356.1
C-O	COC(=O)[CH]C(=O)COC(C)=O + [OH]	368.6
C-O	[CH3] + CC(=O)OCC(=O)C(O)C([O])=O	380.7
C-H	COC(=O)C(O)C(=O)[CH]OC(C)=O + [H]	383.3
C-C	COC(=O)C(O)C(=O)CO[C]=O + [CH3]	405.6
C-O	COC(=O)C(O)C(=O)C[O] + C[C]=O	422.2
C-H	[CH2]OC(=O)C(O)C(=O)COC(C)=O + [H]	423.0
C-H	[CH2]C(=O)OCC(=O)C(O)C(=O)OC + [H]	423.8
C-O	C[O] + CC(=O)OCC(=O)C(O)[C]=O	425.8
O-H	COC(=O)C([O])C(=O)COC(C)=O + [H]	458.6

### N#CCOCCCl

bond	radicals formed	bond dissociation enthalpy (kJ/mol)
C-O	[CH2]C#N + [O]CCCl	312.5
C-Cl	[CH2]COCC#N + [Cl]	352.4
C-C	[CH2]OCC#N + [CH2]Cl	360.7
C-O	N#CC[O] + [CH2]CCl	363.5
C-H	N#C[CH]OCCCl + [H]	365.2
C-H	N#CCO[CH]CCl + [H]	396.5
C-H	N#CCOC[CH]Cl + [H]	408.0
C-C	[C]#N + [CH2]OCCCl	475.1

### NC(=O)C1CCCC(S)C1

bond	radicals formed	bond dissociation enthalpy (kJ/mol)
C-S	NC(=O)C1C[CH]CCC1 + [SH]	312.8
C-C	N[C]=O + SC1C[CH]CCC1	360.2
S-H	NC(=O)C1CCCC([S])C1 + [H]	366.1
C-H	NC(=O)[C]1CCCC(S)C1 + [H]	387.2
C-H	NC(=O)C1CCC[C](S)C1 + [H]	389.9
C-H	NC(=O)C1CC[CH]C(S)C1 + [H]	412.1
C-N	[NH2] + O=[C]C1CCCC(S)C1	412.5
C-H	NC(=O)C1C[CH]CC(S)C1 + [H]	413.7
C-H	NC(=O)C1[CH]C(S)CCC1 + [H]	417.2
C-H	NC(=O)C1[CH]CCC(S)C1 + [H]	417.8
N-H	[NH]C(=O)C1CCCC(S)C1 + [H]	468.5

### Nc1ccc(Br)cn1

bond	radicals formed	bond dissociation enthalpy (kJ/mol)
C-Br	Nc1cc[c]cn1 + [Br]	347.0
N-H	[NH]c1ccc(Br)cn1 + [H]	396.0
C-N	[NH2] + Brc1cc[c]nc1	442.1
C-H	Nc1ccc(Br)[c]n1 + [H]	454.8
C-H	Nc1[c]cc(Br)cn1 + [H]	472.2
C-H	Nc1c[c]c(Br)cn1 + [H]	474.8

### OCCc1cc(-c2ccco2)on1

bond	radicals formed	bond dissociation enthalpy (kJ/mol)
C-C	[CH2]O + [CH2]c1cc(-c2ccco2)on1	334.6
C-H	OC[CH]c1cc(-c2ccco2)on1 + [H]	386.6
C-H	O[CH]Cc1cc(-c2ccco2)on1 + [H]	397.9
C-O	[OH] + [CH2]Cc1cc(-c2ccco2)on1	403.4
O-H	[O]CCc1cc(-c2ccco2)on1 + [H]	446.3
C-C	[CH2]CO + [c]1cc(-c2ccco2)on1	466.6
C-H	OCCc1cc(-c2c[c]co2)on1 + [H]	503.7
C-H	OCCc1cc(-c2cc[c]o2)on1 + [H]	503.8
C-H	OCCc1cc(-c2[c]cco2)on1 + [H]	506.9
C-H	OCCc1[c]c(-c2ccco2)on1 + [H]	511.0
C-C	OCCc1c[c]on1 + [c]1ccco1	560.5

### C=C=CCC1CC1

bond	radicals formed	bond dissociation enthalpy (kJ/mol)
C-C	[CH]=C=C + [CH2]C1CC1	320.8
C-H	C=C=C[CH]C1CC1 + [H]	355.3
C-C	[CH2]C=C=C + [CH]1CC1	358.5
C-H	C=C=[C]CC1CC1 + [H]	369.4
C-H	[CH]=C=CCC1CC1 + [H]	376.3
C-H	C=C=CC[C]1CC1 + [H]	446.2
C-H	C=C=CCC1[CH]C1 + [H]	455.3